# Calculated reaction thermochemistry (gas phase, 298.15 K, ±3 kJ/mol)

reaction,ΔH (kJ/mol),ΔG (kJ/mol),log10 K
CC(=O)NC=C(CCO)C1CC1 + methane (C) → CC(=O)NC=CC1CC1 + 1-propanol (CCCO),30.0,18.9,-3.3
CC(=O)NC=C(CCO)C1CC1 + bromine (BrBr) → CC(=O)NC(Br)C(Br)(CCO)C1CC1,-94.6,-43.0,7.5
CC(=O)NC=C(CCO)C1CC1 → CC(=O)NC=C(CC=O)C1CC1 + hydrogen ([H][H]),70.2,34.6,-6.1
CC(=O)NC=C(CCO)C1CC1 + water (O) → CC(=O)NCC(O)(CCO)C1CC1,-47.7,4.0,-0.7
CC(=O)NC=C(CCO)C1CC1 + hydrogen bromide (Br) → CC(=O)NCC(Br)(CCO)C1CC1,-69.4,-15.3,2.7
CC(=O)NC=C(CCO)C1CC1 + chlorine (ClCl) → CC(=O)NC=C(CC(O)Cl)C1CC1 + hydrogen chloride (Cl),-141.7,-136.6,23.9
CC(=O)NC=C(CCO)C1CC1 + hydrogen bromide (Br) → CC(=O)NC(Br)C(CCO)C1CC1,-57.6,-10.4,1.8
CC(=O)NC=C(CCO)C1CC1 + hydrogen chloride (Cl) → CC(=O)NC(Cl)C(CCO)C1CC1,-51.8,-2.3,0.4